Conformers, computed (isolated molecules, atoms numbered as in the SMILES, hydrogens last, from a machine-learned potential, ±0.1 kcal/mol)

C=CC[C@@H](O)C(=O)CC(=O)OC

| conformer | shape | relative energy (kcal/mol) |
| --- | --- | --- |
| 1 | C1-C2-C3-C4 121°; C2-C3-C4-O5 62°; C3-C4-O5-H19 -179°; C3-C4-C6-O7 65°; C4-C6-C8-C9 -78°; hydrogen bond O5-H···O10 1.93 Å | 0.00 |
| 2 | C1-C2-C3-C4 -126°; C2-C3-C4-O5 -66°; C3-C4-O5-H19 132°; C3-C4-C6-O7 -128°; C4-C6-C8-C9 50°; hydrogen bond O5-H···O7 1.99 Å | 0.03 |
| 3 | C1-C2-C3-C4 108°; C2-C3-C4-O5 -57°; C3-C4-O5-H19 44°; C3-C4-C6-O7 36°; C4-C6-C8-C9 73° | 0.31 |
| 4 | C1-C2-C3-C4 -3°; C2-C3-C4-O5 69°; C3-C4-O5-H19 -178°; C3-C4-C6-O7 61°; C4-C6-C8-C9 -77°; hydrogen bond O5-H···O10 1.92 Å | 1.20 |
| 5 | C1-C2-C3-C4 121°; C2-C3-C4-O5 57°; C3-C4-O5-H19 126°; C3-C4-C6-O7 -123°; C4-C6-C8-C9 166°; hydrogen bond O5-H···O7 2.00 Å | 1.22 |

CC#CCC(=O)Cc1ccc(C)cc1

| conformer | shape | relative energy (kcal/mol) |
| --- | --- | --- |
| 1 | C3-C4-C5-O6 134°; C4-C5-C7-C8 -62°; C5-C7-C8-C9 103° | 0.00 |
| 2 | C3-C4-C5-O6 136°; C4-C5-C7-C8 -63°; C5-C7-C8-C9 107° | 0.01 |
| 3 | C3-C4-C5-O6 132°; C4-C5-C7-C8 -62°; C5-C7-C8-C9 101° | 0.03 |
| 4 | C3-C4-C5-O6 131°; C4-C5-C7-C8 -63°; C5-C7-C8-C9 -70° | 0.04 |
| 5 | C3-C4-C5-O6 -132°; C4-C5-C7-C8 63°; C5-C7-C8-C9 70° | 0.06 |

COC(=O)c1cc(C2CC2)nc([N+](=O)[O-])c1

| conformer | shape | relative energy (kcal/mol) |
| --- | --- | --- |
| 1 | C1-O2-C3-O4 0°; O2-C3-C5-C6 178°; C6-C7-C8-C9 -145°; N11-C12-N13-O14 177° | 0.00 |
| 2 | C1-O2-C3-O4 0°; O2-C3-C5-C6 -179°; C6-C7-C8-C9 36°; N11-C12-N13-O14 178° | 1.86 |
| 3 | C1-O2-C3-O4 0°; O2-C3-C5-C6 -1°; C6-C7-C8-C9 35°; N11-C12-N13-O14 -179° | 2.40 |

N[C@@H](Cc1cc(OCO)oc1C(F)(F)F)O[C@@H]1CCCCCN1

| conformer | shape | relative energy (kcal/mol) |
| --- | --- | --- |
| 1 | H24-N1-C2-C3 171°; N1-C2-C3-C4 -65°; C2-C3-C4-C5 95°; C5-C6-O7-C8 -15°; C6-O7-C8-O9 71° | 0.00 |
| 2 | H24-N1-C2-C3 -70°; N1-C2-C3-C4 59°; C2-C3-C4-C5 -85°; C5-C6-O7-C8 3°; C6-O7-C8-O9 179° | 0.91 |
| 3 | H24-N1-C2-C3 73°; N1-C2-C3-C4 -59°; C2-C3-C4-C5 96°; C5-C6-O7-C8 -135°; C6-O7-C8-O9 66° | 1.16 |
| 4 | H24-N1-C2-C3 178°; N1-C2-C3-C4 -64°; C2-C3-C4-C5 95°; C5-C6-O7-C8 -12°; C6-O7-C8-O9 71° | 2.43 |
| 5 | H24-N1-C2-C3 -72°; N1-C2-C3-C4 -70°; C2-C3-C4-C5 83°; C5-C6-O7-C8 8°; C6-O7-C8-O9 73° | 3.47 |

N[C@@H](Cc1cc(OCO)oc1C(F)(F)F)O[C@H]1CCCCCN1

| conformer | shape | relative energy (kcal/mol) |
| --- | --- | --- |
| 1 | H24-N1-C2-C3 -177°; N1-C2-C3-C4 61°; C2-C3-C4-C5 71°; C5-C6-O7-C8 12°; C6-O7-C8-O9 -72° | 0.00 |
| 2 | H24-N1-C2-C3 -176°; N1-C2-C3-C4 -62°; C2-C3-C4-C5 -81°; C5-C6-O7-C8 -15°; C6-O7-C8-O9 71° | 0.62 |
| 3 | H24-N1-C2-C3 177°; N1-C2-C3-C4 177°; C2-C3-C4-C5 -92°; C5-C6-O7-C8 152°; C6-O7-C8-O9 -168° | 1.04 |
| 4 | H24-N1-C2-C3 178°; N1-C2-C3-C4 54°; C2-C3-C4-C5 62°; C5-C6-O7-C8 176°; C6-O7-C8-O9 73° | 2.57 |
| 5 | H24-N1-C2-C3 -176°; N1-C2-C3-C4 -60°; C2-C3-C4-C5 -78°; C5-C6-O7-C8 152°; C6-O7-C8-O9 -170° | 4.45 |

FC(F)(F)c1cccnc1S

| conformer | shape | relative energy (kcal/mol) |
| --- | --- | --- |
| 1 | F1-C2-C5-C6 0°; N9-C10-S11-H15 1° | 0.00 |
| 2 | F1-C2-C5-C6 121°; N9-C10-S11-H15 180° | 0.74 |

15
FC(F)(F)c1cccnc1S conformer 1, 0.00 kcal/mol
F -1.5230 2.4729 -0.1087
C -1.5645 1.2702 0.4708
F -1.6034 1.4709 1.7930
F -2.7278 0.7062 0.1265
C -0.3917 0.4219 0.0689
C 0.5616 0.9288 -0.8001
C 1.6409 0.1359 -1.1632
C 1.7136 -1.1425 -0.6342
N 0.8073 -1.6506 0.2038
C -0.2280 -0.8872 0.5538
S -1.3875 -1.6093 1.6638
H 0.4557 1.9323 -1.1830
H 2.4019 0.4981 -1.8366
H 2.5340 -1.8004 -0.8876
H -0.6890 -2.7472 1.7328

15
FC(F)(F)c1cccnc1S conformer 2, 0.74 kcal/mol
F 2.0748 -1.7055 -0.3777
C 1.7308 -0.4525 -0.7086
F 2.7128 0.3443 -0.2845
F 1.7298 -0.3935 -2.0480
C 0.4040 -0.0588 -0.1272
C 0.3368 1.0377 0.7216
C -0.8834 1.4127 1.2620
C -1.9993 0.6632 0.9238
N -1.9579 -0.3925 0.1123
C -0.7848 -0.7547 -0.4083
S -0.9655 -2.1643 -1.4418
H 1.2359 1.5878 0.9526
H -0.9654 2.2596 1.9253
H -2.9757 0.9129 1.3172
H 0.3073 -2.2966 -1.8188